**Conformers of N[C@H]1C[C@@H]2C[C@H]2[C@@H](OC(F)(F)F)C1, calculated (isolated molecules, atoms numbered as in the SMILES, hydrogens last, from a machine-learned potential, ±0.4 kJ/mol)**

conformer	shape	relative energy (kJ/mol)
1	H14-N1-C2-C3 -65°; C6-C7-O8-C9 -94°; C7-O8-C9-F10 56°	0.0
2	H14-N1-C2-C3 -59°; C6-C7-O8-C9 -94°; C7-O8-C9-F10 56°	1.7
3	H14-N1-C2-C3 176°; C6-C7-O8-C9 -155°; C7-O8-C9-F10 -175°	2.1
4	H14-N1-C2-C3 55°; C6-C7-O8-C9 -154°; C7-O8-C9-F10 65°	3.2